A distorted molecule: calculated positions (Å), relaxed positions (Å), forces (kcal/mol/Å, ±0.2) and work on the way back, half of force times distance (kcal/mol); atoms in the order of the SMILES, hydrogens last

**CC/C(CBr)=N\O**

15
positions, relaxed positions, forces, work
C -0.351 -0.242 -1.910 -0.288 -0.200 -1.778 -57.7 191.1 253.5 18.9
C 0.576 -0.417 -0.599 0.605 -0.485 -0.569 50.4 -119.9 -38.8 4.2
C 0.038 0.085 0.658 0.053 0.154 0.668 18.3 130.5 42.2 4.9
C -0.840 -0.708 1.642 -0.820 -0.627 1.586 28.1 42.9 -103.5 4.9
Br 0.146 -1.988 2.417 0.215 -2.008 2.505 38.8 -62.1 38.8 3.7
N 0.290 1.438 1.004 0.221 1.376 1.012 -69.6 -155.4 28.8 7.3
O 0.969 2.067 0.074 1.019 2.061 0.086 29.5 -2.7 -53.1 0.4
H 0.077 -0.614 -2.619 0.113 -0.681 -2.668 93.4 -99.8 -187.8 9.6
H -1.334 -0.497 -1.565 -1.297 -0.578 -1.618 -11.2 -12.9 -16.7 0.8
H -0.319 0.966 -1.907 -0.347 0.871 -1.961 -9.1 -61.0 -19.9 3.6
H 1.712 -0.147 -0.803 1.606 -0.099 -0.749 -58.6 -0.9 11.0 3.4
H 0.704 -1.717 -0.444 0.684 -1.558 -0.399 -9.8 81.3 -7.1 6.4
H -1.566 -1.120 0.977 -1.594 -1.167 1.049 -22.8 -12.2 4.9 0.8
H -1.188 -0.050 2.337 -1.245 0.005 2.356 -29.8 37.1 40.9 2.3
H 1.000 2.913 0.454 1.078 2.933 0.480 10.1 44.1 6.9 0.9

Sum of the work: 72.0 kcal/mol. Energy above the relaxed shape: 72.8 kcal/mol